## Reaction enthalpies from bond strengths, computed (gas phase, 298.15 K, bond dissociation enthalpies in kcal/mol, ±0.6 kcal/mol)

COC(=O)c1cccc(S(C)(=O)=O)c1NC(C)=O + OO → COO + CC(=O)Nc1c(C(=O)O)cccc1S(C)(=O)=O; broken O-C in COC(=O)c1cccc(S(C)(=O)=O)c1NC(C)=O 99.8, O-O in OO 50.1; formed O-O in COO 44.1, C-O in CC(=O)Nc1c(C(=O)O)cccc1S(C)(=O)=O 108.1; ΔH 149.9 - 152.2 = -2.3 kcal/mol

COC(=O)CCCCC(=O)O + OO → COO + O=C(O)CCCCC(=O)O; broken O-C in COC(=O)CCCCC(=O)O 100.4, O-O in OO 50.1; formed O-O in COO 44.1, C-O in O=C(O)CCCCC(=O)O 108.7; ΔH 150.5 - 152.8 = -2.3 kcal/mol